## Acidities, computed (isolated molecules, 298.15 K, from a machine-learned potential, ±2 kJ/mol)

### CSC1CCN(F)C(=O)C1

ion formed: atom | deprotonation enthalpy (kJ/mol)
- CSC1[CH-]C(=O)N(F)CC1: C | 1490

### CC(C)(C)CS(=O)(=O)NCC(N)=O

- CC(C)(C)CS(=O)(=O)[N-]CC(N)=O: N | 1400
- CC(C)(C)CS(=O)(=O)NCC([NH-])=O: N | 1428
- CC(C)(C)CS(=O)(=O)N[CH-]C(N)=O: C | 1477
- CC(C)(C)[CH-]S(=O)(=O)NCC(N)=O: C | 1487

### CC(C)c1ccc(O)nc1

- CC(C)c1ccc([O-])nc1: O | 1460